Computed forces (±0.2 kcal/mol/Å), one bond to hydrogen stretched or pressed. Atoms in the order of the SMILES, hydrogens last

molecule                                bond     relaxed length (Å)  length (Å)  force on H, away from its neighbour (kcal/mol/Å)  energy above the relaxed shape (kcal/mol)
C=C(C)COC(=O)C[Si](C)(C)C               C3–H15   1.091               0.961       145.0                                             8.3
COCN(Br)C(=O)O                          C3–H12   1.086               1.411       -105.5                                            23.2
CC(=O)/C=C\C(=O)CC1CC1                  C5–H16   1.083               1.193       -63.3                                             3.8
C#CC/N=C(\Cc1ccc(C#N)cc1)OC             C16–H27  1.087               1.304       -91.4                                             12.1
N#Cc1ccc([C@H]2O[C@H]2[N+](=O)[O-])cc1  C4–H15   1.080               1.403       -111.6                                            24.3
O=C(OO)c1cccc(CF)c1                     C7–H15   1.081               0.951       152.9                                             8.6